**Bond lengths and angles, computed (isolated molecules, atoms numbered as in the SMILES, hydrogens last)**

O=C(Nc1ncsn1)c1nc2nc(CCO)cnc2o1

bond	length (Å)
O1=C2	1.203
C2-N3	1.369
N3-C4	1.383
C4:N5	1.370
N5:C6	1.306
C6:S7	1.702
S7:N8	1.646
C2-C9	1.498
C9:N10	1.296
N10:C11	1.385
C11:N12	1.325
N12:C13	1.340
C13-C14	1.504
C14-C15	1.523
C15-O16	1.411
C13:C17	1.411
C17:N18	1.338
N18:C19	1.308
C19:O20	1.361
N8:C4	1.310
O20:C9	1.355
C19:C11	1.392

angle	value (degrees)
O1-C2-N3	127.5
O1-C2-C9	122.0
N3-C2-C9	110.4
C2-N3-C4	127.0
N3-C4-N5	115.6
N3-C4-N8	123.8
N5-C4-N8	120.6
C4-N5-C6	107.3
N5-C6-S7	112.5
C6-S7-N8	93.0
S7-N8-C4	106.7
C2-C9-N10	125.9
C2-C9-O20	116.9
N10-C9-O20	117.1

O=C(Nc1nn[nH]n1)[C@H]1C[C@H]2CCOC[C@H]2CN1

bond	length (Å)
O1=C2	1.209
C2-N3	1.373
N3-C4	1.375
C4:N5	1.356
N5:N6	1.309
N6:N7	1.312
N7:N8	1.330
C2-C9	1.525
C9-C10	1.521
C10-C11	1.530
C11-C12	1.529
C12-C13	1.519
C13-O14	1.418
O14-C15	1.413
C15-C16	1.524
C16-C17	1.530
C17-N18	1.465
N8:C4	1.325
N18-C9	1.462
C16-C11	1.537

angle	value (degrees)
O1-C2-N3	124.6
O1-C2-C9	122.8
N3-C2-C9	112.6
C2-N3-C4	126.8
N3-C4-N5	119.8
N3-C4-N8	126.9
N5-C4-N8	113.3
C4-N5-N6	105.7
N5-N6-N7	105.7
N6-N7-N8	115.5
N7-N8-C4	99.8
C2-C9-C10	111.8
C2-C9-N18	111.3
C10-C9-N18	113.2

O=C(Nc1nn[nH]n1)[C@H]1C[C@@H]2CCOC[C@H]2CN1

bond	length (Å)
O1=C2	1.212
C2-N3	1.393
N3-C4	1.375
C4:N5	1.353
N5:N6	1.313
N6:N7	1.309
N7:N8	1.327
C2-C9	1.528
C9-C10	1.534
C10-C11	1.520
C11-C12	1.522
C12-C13	1.520
C13-O14	1.416
O14-C15	1.417
C15-C16	1.518
C16-C17	1.517
C17-N18	1.465
N8:C4	1.329
N18-C9	1.451
C16-C11	1.526

angle	value (degrees)
O1-C2-N3	117.6
O1-C2-C9	123.5
N3-C2-C9	118.8
C2-N3-C4	131.3
N3-C4-N5	126.5
N3-C4-N8	120.6
N5-C4-N8	112.9
C4-N5-N6	105.7
N5-N6-N7	105.9
N6-N7-N8	115.2
N7-N8-C4	100.2
C2-C9-C10	110.8
C2-C9-N18	113.0
C10-C9-N18	109.9

O=C(Nc1nn[nH]n1)[C@H]1C[C@@H]2CCOC[C@@H]2CN1

bond	length (Å)
O1=C2	1.209
C2-N3	1.374
N3-C4	1.374
C4:N5	1.356
N5:N6	1.309
N6:N7	1.312
N7:N8	1.331
C2-C9	1.525
C9-C10	1.523
C10-C11	1.530
C11-C12	1.530
C12-C13	1.518
C13-O14	1.417
O14-C15	1.415
C15-C16	1.522
C16-C17	1.528
C17-N18	1.465
N8:C4	1.325
N18-C9	1.463
C16-C11	1.537

angle	value (degrees)
O1-C2-N3	124.6
O1-C2-C9	122.9
N3-C2-C9	112.5
C2-N3-C4	126.9
N3-C4-N5	119.8
N3-C4-N8	126.9
N5-C4-N8	113.3
C4-N5-N6	105.7
N5-N6-N7	105.7
N6-N7-N8	115.5
N7-N8-C4	99.8
C2-C9-C10	111.6
C2-C9-N18	111.3
C10-C9-N18	113.2